Relaxed molecules, computed positions (Å). Atoms in the order of the SMILES, hydrogens last

**CC(C)[C@@H](O)/C=C/C(=O)C1CCC1**

| atom | x (Å) | y (Å) | z (Å) |
| --- | --- | --- | --- |
| C1 | -2.481 | -1.064 | -3.183 |
| C2 | -1.433 | -0.893 | -2.090 |
| C3 | -0.052 | -0.681 | -2.697 |
| C4 | -1.805 | 0.266 | -1.171 |
| O5 | -3.095 | -0.024 | -0.632 |
| C6 | -0.828 | 0.441 | -0.052 |
| C7 | -0.136 | 1.563 | 0.170 |
| C8 | 0.838 | 1.742 | 1.272 |
| O9 | 1.445 | 2.793 | 1.374 |
| C10 | 1.085 | 0.593 | 2.213 |
| C11 | 1.937 | -0.588 | 1.666 |
| C12 | 2.627 | -0.658 | 3.045 |
| C13 | 2.137 | 0.780 | 3.320 |
| H14 | -3.469 | -1.233 | -2.762 |
| H15 | -2.523 | -0.171 | -3.809 |
| H16 | -2.226 | -1.908 | -3.823 |
| H17 | -1.420 | -1.796 | -1.471 |
| H18 | -0.026 | 0.244 | -3.276 |
| H19 | 0.725 | -0.621 | -1.936 |
| H20 | 0.193 | -1.501 | -3.371 |
| H21 | -1.844 | 1.187 | -1.767 |
| H22 | -3.332 | 0.689 | -0.035 |
| H23 | -0.717 | -0.417 | 0.604 |
| H24 | -0.246 | 2.421 | -0.482 |
| H25 | 0.139 | 0.223 | 2.611 |
| H26 | 2.622 | -0.239 | 0.892 |
| H27 | 1.410 | -1.469 | 1.306 |
| H28 | 2.132 | -1.379 | 3.693 |
| H29 | 3.698 | -0.841 | 3.062 |
| H30 | 1.779 | 1.017 | 4.318 |
| H31 | 2.866 | 1.527 | 3.013 |

Double bonds: C6=C7, C8=O9

C4 [C@@H]: H21, O5, C6 clockwise seen from C2
C6=C7 E: C4 and C8 on opposite sides

**CC#CNC(=O)N[S@@](C)=O**

| atom | x (Å) | y (Å) | z (Å) |
| --- | --- | --- | --- |
| C1 | -1.436 | 3.082 | -1.690 |
| C2 | -0.809 | 2.404 | -0.559 |
| C3 | -0.300 | 1.860 | 0.388 |
| N4 | 0.285 | 1.196 | 1.408 |
| C5 | 0.744 | -0.107 | 1.335 |
| O6 | 1.266 | -0.657 | 2.285 |
| N7 | 0.536 | -0.729 | 0.135 |
| S8 | 1.469 | -2.125 | -0.254 |
| C9 | 0.440 | -3.292 | 0.621 |
| O10 | 1.206 | -2.311 | -1.685 |
| H11 | -2.051 | 2.387 | -2.259 |
| H12 | -2.081 | 3.883 | -1.333 |
| H13 | -0.692 | 3.512 | -2.358 |
| H14 | 0.391 | 1.632 | 2.308 |
| H15 | 0.264 | -0.194 | -0.680 |
| H16 | -0.554 | -3.252 | 0.183 |
| H17 | 0.889 | -4.274 | 0.482 |
| H18 | 0.435 | -3.014 | 1.672 |

Double bonds: C5=O6, S8=O10
Triple bond: C2#C3